Enthalpies of isomers (computed, gas phase, 298.15 K, ±1.2 kJ/mol)

C11H21N3O3S

isomer: relative enthalpy (kJ/mol)
- CC(=O)N[C@H]1C[C@H]2CCC[C@@H]2[C@H]1NCS(N)(=O)=O: 36
- CC(=O)N[C@H]1C[C@@H]2CCC[C@H]2[C@H]1NCS(N)(=O)=O: 25
- CC(=O)N[C@H]1C[C@H]2CCC[C@@H]2[C@@H]1NCS(N)(=O)=O: 21
- CC(=O)N[C@H]1C[C@H]2CCC[C@H]2[C@@H]1NCS(N)(=O)=O: 0

C6H11NO3S2

- NS(=O)(=O)[C@H]1[C@H]2CCS[C@@]12CO: 17
- NS(=O)(=O)[C@H]1[C@@H]2CCS[C@@]21CO: 0

C15H20FN3O2

- N#CO[C@H](F)[C@H]1CC[C@H](C#CN2CC[C@H]3NCCC[C@@H]32)O1: 32
- N#CO[C@H](F)[C@H]1CC[C@H](C#CN2CC[C@@H]3NCCC[C@H]32)O1: 19
- N#CO[C@H](F)[C@@H]1CC[C@H](C#CN2CC[C@@H]3NCCC[C@H]32)O1: 13
- N#CO[C@H](F)[C@H]1CC[C@@H](C#CN2CC[C@@H]3NCCC[C@@H]32)O1: 0